Distorted molecules, calculated positions (Å) and forces (eV/Å, ±0.009). Atoms in the order of the SMILES, hydrogens last

**C=C[C@@H](C[C@@H](C=C)C(N)=O)NC(C)=O**

Energy above the relaxed shape: 0.832 eV

atom x y z Fx Fy Fz
C1 1.591 2.049 1.544 -4.542 -0.760 -2.117
C2 0.302 2.052 0.987 3.117 2.165 2.271
C3 -0.408 0.922 0.427 -0.424 -2.414 -0.210
C4 0.426 -0.405 0.259 -1.131 1.267 -0.059
C5 1.396 -0.352 -0.899 0.556 0.629 -0.379
C6 2.200 -1.627 -0.907 1.009 0.600 -0.587
C7 3.544 -1.671 -0.894 -0.610 0.541 0.514
C8 0.749 -0.111 -2.296 3.342 0.060 -0.511
N9 -0.452 -0.639 -2.492 -1.538 0.071 -0.602
O10 1.478 0.346 -3.203 -1.614 -0.497 1.432
N11 -1.634 0.666 1.194 0.752 0.274 0.237
C12 -2.665 -0.082 0.690 0.754 2.426 5.108
C13 -3.790 -0.329 1.617 -0.175 2.291 2.231
O14 -2.662 -0.479 -0.398 0.141 -2.112 -5.624
H15 2.122 1.143 1.531 0.899 -0.741 0.158
H16 1.971 2.930 1.937 0.788 1.265 0.622
H17 -0.249 3.021 1.028 0.374 -0.832 -0.149
H18 -0.771 1.200 -0.529 -0.214 0.322 -1.268
H19 0.957 -0.560 1.184 0.149 -0.370 0.328
H20 -0.290 -1.220 0.095 0.224 0.090 0.236
H21 2.111 0.489 -0.799 -0.414 -0.395 0.060
H22 1.661 -2.542 -1.000 -0.440 -0.535 0.010
H23 4.138 -0.758 -0.780 -0.219 -0.371 -0.217
H24 4.059 -2.616 -0.880 0.119 -0.101 -0.097
H25 -1.148 -0.688 -1.755 0.176 -0.055 0.030
H26 -0.829 -0.435 -3.407 -0.016 -0.139 0.059
H27 -1.582 0.995 2.142 -0.527 -0.286 0.132
H28 -3.836 -1.330 1.902 0.010 -1.780 0.273
H29 -4.709 -0.070 1.140 -0.603 0.133 -0.419
H30 -3.735 0.273 2.593 0.055 -0.747 -1.460

**CN(/C=C\[S@](C)=O)Cc1ccc(C#N)cc1**

Energy above the relaxed shape: 0.538 eV

atom x y z Fx Fy Fz
C1 -0.399 -0.151 2.187 0.432 3.614 1.590
N2 -0.965 -0.888 1.174 -0.630 -2.310 -2.462
C3 -2.072 -0.521 0.465 0.413 0.563 0.377
C4 -2.702 0.673 0.457 -0.141 0.241 0.161
S5 -2.028 2.188 1.101 0.979 0.176 -1.194
C6 -3.333 3.229 0.446 -1.255 -0.688 -0.792
O7 -0.800 2.506 0.251 -1.050 -0.321 0.873
C8 -0.121 -1.927 0.586 -0.614 -0.291 -0.808
C9 1.042 -1.397 -0.253 0.153 -1.969 0.187
C10 2.126 -2.312 -0.529 -2.815 0.739 1.424
C11 3.146 -1.899 -1.276 2.043 1.576 -1.922
C12 3.172 -0.563 -1.811 -1.510 -0.262 1.036
C13 4.249 -0.104 -2.614 -1.493 -0.934 1.264
N14 5.143 0.183 -3.258 1.931 0.776 -1.439
C15 2.097 0.314 -1.526 1.534 -1.394 -0.555
C16 1.026 -0.135 -0.778 -0.572 0.818 0.584
H17 0.234 -0.753 2.801 0.466 -0.503 0.283
H18 0.204 0.771 1.841 -0.714 -1.261 0.385
H19 -1.204 0.250 2.844 0.491 -0.234 -0.336
H20 -2.467 -1.278 -0.192 0.026 -0.276 -0.001
H21 -3.603 0.756 -0.129 -0.051 0.071 -0.054
H22 -3.071 4.258 0.648 0.078 0.135 0.060
H23 -4.306 2.963 0.946 0.949 0.294 -0.425
H24 -3.425 3.057 -0.671 0.221 0.194 1.315
H25 -0.765 -2.628 -0.031 0.618 0.901 0.545
H26 0.281 -2.540 1.380 0.162 -0.153 0.386
H27 2.080 -3.311 -0.120 0.074 -0.047 0.019
H28 3.968 -2.556 -1.511 0.102 -0.038 -0.014
H29 2.150 1.293 -1.920 -0.154 0.849 -0.233
H30 0.217 0.562 -0.522 0.326 -0.269 -0.252

**C=CN[C@H](S)C(=O)O**

Energy above the relaxed shape: 0.164 eV

atom x y z Fx Fy Fz
C1 1.876 1.629 -0.208 0.903 0.307 -1.054
C2 1.142 1.253 0.816 -0.275 -0.095 2.537
N3 0.205 0.213 0.863 0.114 1.143 1.350
C4 -0.201 -0.401 -0.306 -1.842 -0.417 -0.372
S5 -1.178 0.616 -1.533 -0.145 0.130 0.162
C6 -1.130 -1.555 0.036 0.724 0.023 0.635
O7 -1.887 -1.568 0.972 -0.283 0.455 0.062
O8 -0.944 -2.609 -0.742 -0.490 -0.782 -0.526
H9 2.670 2.350 -0.034 -0.285 -0.114 -0.152
H10 1.783 1.211 -1.206 -0.027 0.133 0.179
H11 1.350 1.713 1.830 -0.463 -0.620 -1.326
H12 -0.519 0.291 1.585 0.492 -0.088 -0.571
H13 0.620 -0.744 -0.876 0.892 -0.427 -0.595
H14 -2.211 0.812 -0.689 0.163 -0.036 -0.158
H15 -1.625 -3.263 -0.478 0.520 0.388 -0.171